**Bond dissociation enthalpy by substituent, calculated (isolated molecules, 298.15 K, machine-learned potential, ±0.5 kcal/mol)**

| substituent | molecule | product | bond dissociation enthalpy (kcal/mol) |
| --- | --- | --- | --- |
| allyl | C=CCCCCC1CC1 | [CH2]CC=C + [CH2]CC1CC1 | 89.2 |
| chloromethyl | ClCCCCC1CC1 | [CH2]CCl + [CH2]CC1CC1 | 89.1 |
| benzyl | c1ccc(CCCCC2CC2)cc1 | [CH2]Cc1ccccc1 + [CH2]CC1CC1 | 89.6 |
| fluoromethyl | FCCCCC1CC1 | [CH2]CF + [CH2]CC1CC1 | 89.8 |
| cyclopropyl | C(CC1CC1)CC1CC1 | [CH2]CC1CC1 + [CH2]C1CC1 | 86.2 |
| 4-chlorophenyl | Clc1ccc(CCCC2CC2)cc1 | [CH2]c1ccc(Cl)cc1 + [CH2]CC1CC1 | 77.3 |
| formyl | O=CCCCC1CC1 | [CH2]C=O + [CH2]CC1CC1 | 82.9 |
| amino | NCCCC1CC1 | [CH2]N + [CH2]CC1CC1 | 81.8 |
| carboxymethyl | O=C(O)CCCCC1CC1 | [CH2]CC(=O)O + [CH2]CC1CC1 | 89.4 |
| mercapto | SCCCC1CC1 | [CH2]S + [CH2]CC1CC1 | 83.4 |
| methylsulfonyl | CS(=O)(=O)CCCC1CC1 | [CH2]S(C)(=O)=O + [CH2]CC1CC1 | 93.0 |
| carbamoyl | NC(=O)CCCC1CC1 | [CH2]C(N)=O + [CH2]CC1CC1 | 86.5 |
| chloro | ClCCCC1CC1 | [CH2]Cl + [CH2]CC1CC1 | 89.1 |
| 4-fluorophenyl | Fc1ccc(CCCC2CC2)cc1 | [CH2]c1ccc(F)cc1 + [CH2]CC1CC1 | 77.6 |
| phenyl | c1ccc(CCCC2CC2)cc1 | [CH2]c1ccccc1 + [CH2]CC1CC1 | 77.5 |
| ethynyl | C#CCCCC1CC1 | C#C[CH2] + [CH2]CC1CC1 | 78.9 |
| isopropyl | CC(C)CCCC1CC1 | [CH2]C(C)C + [CH2]CC1CC1 | 88.7 |
| fluoro | FCCCC1CC1 | [CH2]F + [CH2]CC1CC1 | 92.1 |
| nitro | O=[N+]([O-])CCCC1CC1 | [CH2][N+](=O)[O-] + [CH2]CC1CC1 | 91.4 |
| aminomethyl | NCCCCC1CC1 | [CH2]CN + [CH2]CC1CC1 | 89.1 |

| substituent | molecule | product | bond dissociation enthalpy (kcal/mol) |
| --- | --- | --- | --- |
| aminomethyl | CN(C)c1ccnc(CN)n1 | CN(C)c1[c]cnc(CN)n1 + [H] | 112.6 |
| cyano | CN(C)c1ccnc(C#N)n1 | CN(C)c1[c]cnc(C#N)n1 + [H] | 112.9 |
| mercapto | CN(C)c1ccnc(S)n1 | CN(C)c1[c]cnc(S)n1 + [H] | 113.2 |
| formyl | CN(C)c1ccnc(C=O)n1 | CN(C)c1[c]cnc(C=O)n1 + [H] | 112.5 |
| tert-butyl | CN(C)c1ccnc(C(C)(C)C)n1 | CN(C)c1[c]cnc(C(C)(C)C)n1 + [H] | 112.8 |
| benzyl | CN(C)c1ccnc(Cc2ccccc2)n1 | CN(C)c1[c]cnc(Cc2ccccc2)n1 + [H] | 112.7 |
| trifluoromethyl | CN(C)c1ccnc(C(F)(F)F)n1 | CN(C)c1[c]cnc(C(F)(F)F)n1 + [H] | 112.9 |
| methoxycarbonyl | COC(=O)c1nccc(N(C)C)n1 | COC(=O)c1nc[c]c(N(C)C)n1 + [H] | 112.6 |
| acetyl | CC(=O)c1nccc(N(C)C)n1 | CC(=O)c1nc[c]c(N(C)C)n1 + [H] | 112.5 |
| nitro | CN(C)c1ccnc([N+](=O)[O-])n1 | CN(C)c1[c]cnc([N+](=O)[O-])n1 + [H] | 113.7 |
| ethyl | CCc1nccc(N(C)C)n1 | CCc1nc[c]c(N(C)C)n1 + [H] | 112.6 |
| acetoxy | CC(=O)Oc1nccc(N(C)C)n1 | CC(=O)Oc1nc[c]c(N(C)C)n1 + [H] | 113.7 |
| phenyl | CN(C)c1ccnc(-c2ccccc2)n1 | CN(C)c1[c]cnc(-c2ccccc2)n1 + [H] | 112.9 |
| amino | CN(C)c1ccnc(N)n1 | CN(C)c1[c]cnc(N)n1 + [H] | 113.9 |
| vinyl | C=Cc1nccc(N(C)C)n1 | C=Cc1nc[c]c(N(C)C)n1 + [H] | 112.6 |
| H | CN(C)c1ccncn1 | CN(C)c1[c]cncn1 + [H] | 112.2 |
| methoxy | COc1nccc(N(C)C)n1 | COc1nc[c]c(N(C)C)n1 + [H] | 113.9 |
| cyclopropyl | CN(C)c1ccnc(C2CC2)n1 | CN(C)c1[c]cnc(C2CC2)n1 + [H] | 112.9 |
| methyl | Cc1nccc(N(C)C)n1 | Cc1nc[c]c(N(C)C)n1 + [H] | 112.6 |
| hydroxy | CN(C)c1ccnc(O)n1 | CN(C)c1[c]cnc(O)n1 + [H] | 114.1 |

| substituent | molecule | product | bond dissociation enthalpy (kcal/mol) |
| --- | --- | --- | --- |
| acetamido | CC(=O)Nc1ccccc1C(C)C | CC(=O)Nc1cc[c]cc1C(C)C + [H] | 113.1 |
| trifluoromethyl | CC(C)c1ccccc1C(F)(F)F | CC(C)c1c[c]ccc1C(F)(F)F + [H] | 112.7 |
| mercapto | CC(C)c1ccccc1S | CC(C)c1c[c]ccc1S + [H] | 112.6 |
| hydroxy | CC(C)c1ccccc1O | CC(C)c1c[c]ccc1O + [H] | 113.4 |
| methoxycarbonyl | COC(=O)c1ccccc1C(C)C | COC(=O)c1cc[c]cc1C(C)C + [H] | 112.4 |
| cyclopropyl | CC(C)c1ccccc1C1CC1 | CC(C)c1c[c]ccc1C1CC1 + [H] | 112.5 |
| carboxy | CC(C)c1ccccc1C(=O)O | CC(C)c1c[c]ccc1C(=O)O + [H] | 112.4 |
| carbamoyl | CC(C)c1ccccc1C(N)=O | CC(C)c1c[c]ccc1C(N)=O + [H] | 112.5 |
| chloro | CC(C)c1ccccc1Cl | CC(C)c1c[c]ccc1Cl + [H] | 113.1 |
| formyl | CC(C)c1ccccc1C=O | CC(C)c1c[c]ccc1C=O + [H] | 112.4 |
| methylsulfonyl | CC(C)c1ccccc1S(C)(=O)=O | CC(C)c1c[c]ccc1S(C)(=O)=O + [H] | 112.7 |
| aminomethyl | CC(C)c1ccccc1CN | CC(C)c1c[c]ccc1CN + [H] | 112.4 |
| dimethylamino | CC(C)c1ccccc1N(C)C | CC(C)c1c[c]ccc1N(C)C + [H] | 112.9 |
| fluoro | CC(C)c1ccccc1F | CC(C)c1c[c]ccc1F + [H] | 113.3 |
| ethyl | CCc1ccccc1C(C)C | CCc1cc[c]cc1C(C)C + [H] | 112.6 |
| hydroxymethyl | CC(C)c1ccccc1CO | CC(C)c1c[c]ccc1CO + [H] | 112.4 |
| nitro | CC(C)c1ccccc1[N+](=O)[O-] | CC(C)c1c[c]ccc1[N+](=O)[O-] + [H] | 113.0 |
| amino | CC(C)c1ccccc1N | CC(C)c1c[c]ccc1N + [H] | 113.3 |
| methoxy | COc1ccccc1C(C)C | COc1cc[c]cc1C(C)C + [H] | 113.3 |
| acetoxy | CC(=O)Oc1ccccc1C(C)C | CC(=O)Oc1cc[c]cc1C(C)C + [H] | 113.0 |